Electron affinities of radicals, calculated (gas phase, 298.15 K, from a machine-learned potential, ±0.02 eV)

radical: anion | electron affinity (eV)
[CH2]C(=O)COc1cccc(O)c1: [CH2-]C(=O)COc1cccc(O)c1 | 2.307
CC(=O)[CH]Oc1cccc(O)c1: CC(=O)[CH-]Oc1cccc(O)c1 | 1.847
CC(=O)COc1cccc([O])c1: CC(=O)COc1cccc([O-])c1 | 2.524
CC#C[SiH2]OC[N]C(C)=O: CC#C[SiH2]OC[N-]C(C)=O | 2.889
[CH2]C(=O)NCO[SiH2]C#CC: [CH2-]C(=O)NCO[SiH2]C#CC | 1.914
[O]CCn1cncn1: [O-]CCn1cncn1 | 2.632